Computed effects of one substituent (gas phase, 298.15 K, ±2 kJ/mol):

Deprotonation enthalpy

| substituent | molecule | product | deprotonation enthalpy (kJ/mol) |
| --- | --- | --- | --- |
| methylsulfonyl | CS(=O)(=O)c1ccc(CN)[nH]1 | CS(=O)(=O)c1ccc(CN)[n-]1 | 1408 |
| carbamoyl | NCc1ccc(C(N)=O)[nH]1 | NCc1ccc(C(N)=O)[n-]1 | 1433 |
| bromo | NCc1ccc(Br)[nH]1 | NCc1ccc(Br)[n-]1 | 1438 |
| acetamido | CC(=O)Nc1ccc(CN)[nH]1 | CC(=O)Nc1ccc(CN)[n-]1 | 1441 |
| chloro | NCc1ccc(Cl)[nH]1 | NCc1ccc(Cl)[n-]1 | 1442 |
| tert-butyl | CC(C)(C)c1ccc(CN)[nH]1 | CC(C)(C)c1ccc(CN)[n-]1 | 1476 |
| H | NCc1ccc[nH]1 | NCc1ccc[n-]1 | 1488 |
| methyl | Cc1ccc(CN)[nH]1 | Cc1ccc(CN)[n-]1 | 1489 |

| substituent | molecule | product | deprotonation enthalpy (kJ/mol) |
| --- | --- | --- | --- |
| nitro | O=CCNC(=O)NC[N+](=O)[O-] | O=CCNC(=O)N[CH-][N+](=O)[O-] | 1427 |
| acetyl | CC(=O)CNC(=O)NCC=O | CC(=O)[CH-]NC(=O)NCC=O | 1440 |
| methylsulfonyl | CS(=O)(=O)CNC(=O)NCC=O | CS(=O)(=O)[CH-]NC(=O)NCC=O | 1473 |
| carboxy | O=CCNC(=O)NCC(=O)O | O=CCNC(=O)N[CH-]C(=O)O | 1483 |
| methoxycarbonyl | COC(=O)CNC(=O)NCC=O | COC(=O)[CH-]NC(=O)NCC=O | 1488 |
| carbamoyl | NC(=O)CNC(=O)NCC=O | NC(=O)[CH-]NC(=O)NCC=O | 1492 |
| cyano | N#CCNC(=O)NCC=O | N#C[CH-]NC(=O)NCC=O | 1523 |

Proton affinity

| substituent | molecule | product | proton affinity (kJ/mol) |
| --- | --- | --- | --- |
| trifluoromethyl | O=C(Cc1ccccc1)CC(F)(F)F | [OH+]=C(Cc1ccccc1)CC(F)(F)F | 816 |
| fluoro | O=C(CF)Cc1ccccc1 | [OH+]=C(CF)Cc1ccccc1 | 820 |
| ethynyl | C#CCC(=O)Cc1ccccc1 | C#CCC(=[OH+])Cc1ccccc1 | 846 |
| methyl | CCC(=O)Cc1ccccc1 | CCC(=[OH+])Cc1ccccc1 | 858 |
| formyl | O=CCC(=O)Cc1ccccc1 | O=CCC(=[OH+])Cc1ccccc1 | 860 |
| acetoxy | CC(=O)OCC(=O)Cc1ccccc1 | CC(=O)OCC(=[OH+])Cc1ccccc1 | 863 |
| methoxy | COCC(=O)Cc1ccccc1 | COCC(=[OH+])Cc1ccccc1 | 866 |
| hydroxymethyl | O=C(CCO)Cc1ccccc1 | OCCC(=[OH+])Cc1ccccc1 | 879 |